# Geometry and vibrations (calculated, isolated molecules, Å, at the energy minimum)

## O=C(CCO)CS[C@H]1[C@H](Br)[C@@H]2C[C@H](OCc3ccco3)NCC[C@@H]21, C17H24BrNO4S

Frequencies (harmonic, cm-1): 16, 22, 24, 35, 42, 55, 58, 77, 79, 90, 107, 124, 151, 166, 186, 194, 210, 233, 242, 267, 290, 310, 338, 342, 346, 370, 393, 422, 435, 475, 502, 522, 561, 569, 611, 625, 640, 646, 655, 708, 742, 751, 773, 778, 787, 823, 835, 838, 843, 867, 886, 899, 900, 904, 919, 935, 943, 969, 983, 985, 1015, 1021, 1032, 1038, 1049, 1071, 1080, 1084, 1096, 1101, 1109, 1112, 1154, 1171, 1175, 1182, 1194, 1205, 1223, 1229, 1232, 1238, 1254, 1259, 1265, 1273, 1278, 1287, 1300, 1314, 1319, 1323, 1353, 1366, 1377, 1393, 1394, 1400, 1405, 1407, 1423, 1429, 1430, 1442, 1444, 1488, 1492, 1512, 1512, 1522, 1522, 1542, 1640, 1769, 2982, 3029, 3030, 3033, 3038, 3041, 3047, 3054, 3061, 3066, 3068, 3078, 3093, 3094, 3095, 3109, 3113, 3123, 3142, 3258, 3269, 3291, 3564, 3806
Zero-point energy: 1046.3 kJ/mol
Entropy at 298.15 K (vibrations below 60 cm^-1 counted as 60): 698.3 J/(mol K)
Rotational constants (GHz): 0.429, 0.077, 0.070

48
O=C(CCO)CS[C@H]1[C@H](Br)[C@@H]2C[C@H](OCc3ccco3)NCC[C@@H]21
H 2.9830 2.0945 3.0962
H 1.1475 2.0648 -0.3830
N 2.4080 0.1405 1.3658
H -0.4036 1.2150 0.7499
H -0.7820 -1.7742 -1.6862
H -0.8840 -0.1973 1.6487
C 1.8795 1.3355 -0.7318
C -3.9179 -0.8339 -4.3365
H 1.0804 -0.3159 2.8200
C 0.2736 -0.6508 -0.1050
C -0.7990 -0.8035 -1.2017
O -4.4151 -3.1394 -4.9314
C 1.7853 -0.1849 6.5032
C -4.7217 -2.0866 -4.0390
H 3.8042 0.6455 -0.0563
C 1.1586 0.0741 -1.1666
O -1.9674 -2.1295 -3.8782
H 3.4068 -1.5488 5.7984
O 2.9226 0.0668 4.5996
H 0.6722 -1.6013 0.2422
C 1.3045 0.9836 5.8310
H -5.7832 -1.8790 -4.1572
H -4.5469 -2.3878 -3.0029
H 1.7153 3.0328 3.8963
H -1.5425 0.3901 -5.4265
H -4.0866 -0.5087 -5.3672
C 2.9019 1.0856 0.3708
H 3.1821 2.0534 0.8043
Br -2.6668 -0.4839 -0.7555
H 3.1153 -0.0693 2.0549
C -0.0621 0.2333 1.0773
H 1.8452 -0.6321 -1.6359
C -0.1051 0.2789 -2.0381
C 2.7598 -0.6957 5.7135
H -2.0445 1.0535 -3.8837
H 2.3827 1.7875 -1.5887
C -2.4348 -1.0445 -4.1453
C -1.5689 0.1902 -4.3525
O 1.0156 1.7251 2.5499
C 1.1489 0.4084 2.0042
H -4.2294 -0.0116 -3.6872
H 0.5269 1.6535 6.1529
C 2.0216 1.0945 4.6844
S 0.1334 0.0409 -3.7983
H 1.4550 -0.5844 7.4450
C 1.9839 2.0419 3.5387
H -3.5053 -3.3862 -4.7413
H -0.5475 1.2591 -1.8510

## O=C(CCO)CS[C@H]1[C@@H](Br)[C@H]2C[C@@H](OCc3ccco3)NCC[C@H]21, C17H24BrNO4S

Frequencies (harmonic, cm-1): 5, 20, 26, 34, 45, 56, 70, 77, 79, 99, 112, 125, 151, 162, 166, 193, 225, 232, 243, 251, 291, 335, 340, 347, 357, 371, 440, 445, 482, 511, 518, 519, 559, 573, 586, 610, 632, 654, 658, 713, 725, 743, 750, 765, 776, 809, 832, 839, 856, 870, 884, 886, 898, 900, 927, 934, 950, 960, 971, 988, 991, 1019, 1036, 1044, 1058, 1062, 1081, 1087, 1092, 1102, 1108, 1132, 1145, 1175, 1181, 1195, 1199, 1212, 1218, 1230, 1241, 1243, 1247, 1255, 1256, 1262, 1262, 1277, 1282, 1294, 1319, 1327, 1337, 1360, 1377, 1392, 1397, 1402, 1405, 1406, 1427, 1431, 1432, 1449, 1458, 1483, 1487, 1507, 1511, 1518, 1524, 1540, 1638, 1747, 3006, 3008, 3016, 3030, 3033, 3048, 3058, 3059, 3063, 3067, 3080, 3086, 3096, 3109, 3110, 3113, 3119, 3131, 3132, 3258, 3268, 3291, 3592, 3794
Zero-point energy: 1046.8 kJ/mol
Entropy at 298.15 K (vibrations below 60 cm^-1 counted as 60): 694.4 J/(mol K)
Rotational constants (GHz): 0.229, 0.123, 0.087

48
O=C(CCO)CS[C@H]1[C@@H](Br)[C@H]2C[C@@H](OCc3ccco3)NCC[C@H]21
H -4.2755 0.6205 -3.5691
H -3.5933 -1.1671 -1.4281
H -1.4317 1.0903 0.7146
Br -1.7025 4.0486 -0.0158
H 1.4229 2.3197 -1.3860
C -3.1983 0.7180 -3.4358
H -0.1350 -0.4164 1.9720
C -2.5541 -0.6242 -3.1945
C -1.1955 1.9158 -1.9803
C -0.3002 0.9949 -1.1085
H 0.0813 2.4224 1.3562
C -0.5622 3.1590 -1.3200
H 1.4622 3.3639 0.8666
N 1.4792 0.0225 0.6516
H 2.9043 1.4580 0.8901
H -0.8732 1.8720 -3.0220
H 0.2405 0.2531 -1.6923
H 3.8552 1.1529 2.8839
O 1.8152 1.3902 2.6312
H -0.2563 3.9555 -1.9892
H -1.7141 -0.3572 -0.2203
C 0.5482 2.2455 -0.7359
C -0.9379 0.3379 0.0984
C -3.3240 -1.6339 -2.3785
H -2.3465 -3.3960 -3.1217
H 1.5587 -1.3914 4.8739
C 2.9126 -0.6829 3.3347
H -0.7805 -2.1836 -2.0478
H -3.1333 -3.6072 -1.5566
C 2.6269 -2.8886 3.5690
H -2.7531 1.1827 -4.3135
O -1.4393 -0.8574 -3.6222
H 4.0629 -3.2871 1.9051
O 3.6954 -1.3123 2.4049
C 3.5035 -2.6502 2.5643
C 0.1164 -0.4424 0.9066
O -1.3372 -2.6977 -1.4545
H 2.8402 1.1732 4.3356
C 2.2452 -1.6046 4.0736
H 0.0881 -1.4845 0.5901
C -2.5446 -2.9187 -2.1589
C 1.8671 1.2873 1.1999
C 2.9092 0.8067 3.3137
H -4.2634 -1.8419 -2.9002
H 2.1523 -0.6920 0.8795
H 2.2995 -3.8540 3.9107
C 0.9593 2.4088 0.7126
S -2.9944 1.7919 -1.9870

## C[S@](=O)c1ccc(Oc2ccccc2)s1, C11H10O2S2

Frequencies (harmonic, cm-1): 17, 36, 47, 55, 107, 142, 209, 225, 238, 264, 322, 344, 370, 389, 418, 481, 500, 516, 560, 604, 622, 663, 694, 700, 714, 744, 766, 825, 838, 845, 905, 911, 946, 972, 982, 998, 1001, 1018, 1044, 1075, 1100, 1122, 1171, 1183, 1194, 1224, 1252, 1324, 1330, 1350, 1355, 1450, 1468, 1492, 1496, 1527, 1594, 1642, 1651, 3041, 3148, 3160, 3187, 3194, 3205, 3211, 3215, 3224, 3236
Zero-point energy: 483.6 kJ/mol
Entropy at 298.15 K (vibrations below 60 cm^-1 counted as 60): 498.6 J/(mol K)
Rotational constants (GHz): 1.493, 0.213, 0.211

25
C[S@](=O)c1ccc(Oc2ccccc2)s1
H 1.6549 -0.0882 2.3266
C 0.0197 0.1188 0.9547
C 1.4764 2.1037 -2.4262
C 0.3728 4.0796 -1.6191
S -0.8376 -3.9780 0.4941
C 0.3329 2.0641 -0.3257
C 1.0865 1.4049 -1.2860
C -2.4672 -3.9060 1.2508
H 1.4315 3.9680 -3.4869
H 2.0622 1.5955 -3.1790
C -0.0279 3.3971 -0.4797
H 1.2398 -2.7319 2.1914
C 0.6685 -1.9774 1.6729
H 0.0940 5.1161 -1.7437
H -2.3437 -3.6466 2.2998
H -0.6130 3.8754 0.2925
C -0.3729 -2.3009 0.8552
H -2.9082 -4.8942 1.1431
O 0.0044 -4.8174 1.3721
S -1.1012 -0.9199 0.1268
C 0.8931 -0.5719 1.7358
O -0.0869 1.4666 0.8514
H -3.0695 -3.1633 0.7296
H 1.3666 0.3706 -1.1516
C 1.1245 3.4356 -2.5988